**Geometry, computed (isolated molecules, Å, at the energy minimum)**

O=C(O)C[C@@H]1C(=O)NC(=O)[C@@H]1B(O)O, C6H8BNO6:

22
O=C(O)C[C@@H]1C(=O)NC(=O)[C@@H]1B(O)O
H 1.3847 1.1698 -1.9685
O -0.1829 -0.5640 -3.1281
C 0.4918 0.8992 -1.4036
O 3.0590 0.0969 -0.1856
H -0.4759 1.3307 1.8078
H 1.0960 2.0111 0.2950
C 0.0889 -0.4844 -1.8183
C -0.2789 0.5242 1.0921
O -2.4426 -0.8490 1.2955
H -0.3037 1.5843 -1.6872
O -0.1259 -1.2554 2.7552
C 0.7972 0.9833 0.0862
H 2.3223 -1.3673 1.8627
N 1.7017 -0.6573 1.5089
O -2.2882 0.7079 -0.4562
H -0.4263 -1.4819 -3.3037
C 2.0110 0.1172 0.4068
H -1.9226 -1.2267 2.0199
C 0.3871 -0.5650 1.9001
B -1.7283 0.0696 0.6117
H -3.1806 0.3902 -0.6151
O 0.0162 -1.4336 -1.0757

Rotational constants (GHz): 0.835, 0.784, 0.502

O=C(O)C[C@@H]1C(=O)NC(=O)[C@H]1B(O)O, C6H8BNO6:

22
O=C(O)C[C@@H]1C(=O)NC(=O)[C@H]1B(O)O
H 2.7775 1.4674 1.6317
B 0.3595 0.6175 -2.0345
O 1.8036 -0.8639 2.3744
C 0.3467 -0.4551 0.4545
C 0.2745 0.8007 -0.4324
H -3.7227 -2.0737 0.3899
H 0.6736 -1.3250 -0.1195
N 2.0015 1.0619 1.1335
H -0.6563 1.3506 -0.2508
C 1.3840 1.6920 0.0714
H -0.6492 -1.0539 -2.0658
C -1.9632 -1.4573 0.3436
H 1.2865 2.2966 -2.2605
O -1.8197 -1.7834 -0.8108
O 1.7162 2.7696 -0.3685
O -0.1571 -0.4645 -2.6508
H -0.6716 -1.5465 1.9989
C 1.4562 -0.1645 1.4584
H -1.3555 0.0375 1.7137
O -3.1095 -1.6500 1.0046
C -0.9161 -0.8274 1.2139
O 0.9411 1.5714 -2.7948

Rotational constants (GHz): 0.854, 0.576, 0.388

O=C(O)C[C@@H]1C(=O)NC(=O)[C@@H]1CCl, C7H8ClNO4:

21
O=C(O)C[C@@H]1C(=O)NC(=O)[C@@H]1CCl
H -2.1012 0.0397 0.5604
H -0.0998 1.7465 0.9641
C -0.4919 -0.7499 1.6867
Cl -1.7997 2.6259 -0.4063
O 0.6766 -0.4572 1.7481
H 0.5354 2.8546 -0.2558
H 0.0229 1.2347 -2.0293
C -0.5153 -0.4724 -0.8304
H -0.6010 -1.1296 3.5088
H 2.6918 -1.2853 -1.0488
N 1.8000 -0.8179 -1.0806
C 1.6826 0.5534 -0.9531
C -0.1453 2.0281 -0.0814
H -1.1847 -0.6549 -1.6701
O -1.2040 -1.1384 2.7542
C 0.1953 0.8838 -1.0090
O 0.4914 -2.6957 -0.8620
C 0.6100 -1.4989 -0.9258
C -1.3265 -0.7180 0.4388
H -1.8330 -1.6794 0.3585
O 2.5964 1.3309 -0.8671

Rotational constants (GHz): 0.793, 0.657, 0.472